**Isomers of C6H11NO, computed (isolated molecules, 298.15 K, ±0.008 eV)**

| isomer | enthalpy above the lowest of these (eV) |
| --- | --- |
| N/C=C/[C@H]1C[C@@H]1CO | 0.124 |
| N/C=C/[C@H]1C[C@H]1CO | 0.109 |
| N/C=C\[C@H]1C[C@H]1CO | 0.037 |
| N/C=C\[C@H]1C[C@@H]1CO | 0.000 |